Distorted molecules, computed positions (nm), displacements from the relaxed shape (nm), forces (kJ/mol/nm, ±9) and work on the way back, half of force times distance (kJ/mol). Atoms in the order of the SMILES, hydrogens last

# O=C1N[C@@H](c2ccc(C(F)(F)F)cc2)[C@H]1[C@H]1CO1

28
positions, displacements, forces, work
O -0.0980 0.3481 -0.2293 0.0006 -0.0045 0.0011 -1760 2425 -579 6.3
C -0.0478 0.2473 -0.2007 -0.0043 -0.0023 0.0019 4215 -1688 833 6.3
N 0.0899 0.2206 -0.1579 0.0070 0.0002 0.0004 -4707 -1438 -870 16.8
C 0.0657 0.0714 -0.1651 -0.0004 -0.0037 -0.0059 -788 3283 3902 17.4
C 0.0930 0.0063 -0.0319 0.0057 0.0017 -0.0034 -1493 -3364 -983 5.4
C 0.0793 -0.1342 -0.0285 -0.0025 0.0008 -0.0024 1266 1313 3026 4.7
C 0.0965 -0.2036 0.1009 -0.0001 0.0004 0.0079 -1016 -822 -6268 24.9
C 0.1197 -0.1381 0.2093 0.0019 -0.0046 -0.0020 -147 3694 3112 11.7
C 0.1329 -0.2072 0.3403 -0.0020 0.0036 0.0016 -1159 -1397 -390 1.7
F 0.1529 -0.1337 0.4479 0.0048 -0.0025 0.0028 -608 372 -30 2.0
F 0.0231 -0.2927 0.3617 -0.0074 -0.0014 -0.0002 1192 1408 69 5.4
F 0.2362 -0.2863 0.3297 -0.0073 0.0030 -0.0045 1308 -1291 291 7.4
C 0.1236 0.0038 0.1999 0.0001 -0.0012 -0.0105 866 -2519 8264 41.8
C 0.1047 0.0669 0.0918 -0.0032 -0.0069 0.0015 218 5797 -5110 24.2
C -0.0817 0.1004 -0.2045 0.0006 -0.0001 -0.0014 -377 34 3002 2.2
C -0.1904 0.0582 -0.1014 -0.0002 -0.0011 0.0074 -19 44 -3735 13.8
C -0.3287 0.0335 -0.1517 -0.0028 -0.0021 0.0053 3065 1130 -4828 18.3
O -0.2418 -0.0703 -0.1296 -0.0028 0.0036 -0.0035 756 -1837 1267 6.6
H 0.1641 0.2833 -0.1566 -0.0015 0.0056 -0.0012 1648 754 -54 -0.9
H 0.1191 0.0292 -0.2373 -0.0044 0.0032 0.0006 2070 -1917 -2985 8.5
H 0.0681 -0.1875 -0.1175 0.0040 0.0020 0.0004 -307 -921 -1049 1.7
H 0.0903 -0.3077 0.0931 -0.0015 0.0042 -0.0014 -115 -1406 303 3.1
H 0.1373 0.0565 0.3026 -0.0023 -0.0026 0.0002 -184 -638 -2031 -0.8
H 0.1136 0.1787 0.0868 0.0023 -0.0032 -0.0026 -281 -1047 346 -0.9
H -0.1023 0.0667 -0.3010 0.0017 0.0029 0.0024 -678 -579 -1427 3.1
H -0.1810 0.0882 -0.0024 -0.0040 0.0000 0.0026 415 178 1637 -1.3
H -0.3447 0.0493 -0.2645 0.0026 0.0004 -0.0023 -164 104 1860 2.3
H -0.4031 0.0480 -0.0880 0.0061 -0.0001 0.0012 -3222 329 2425 8.4

Sum of the work: 240.2 kJ/mol. Energy above the relaxed shape: 233.4 kJ/mol

# CSNC(=S)NCC(=O)O

18
positions, displacements, forces, work
C 0.0572 -0.2007 -0.2198 0.0033 0.0040 -0.0043 -1869 1374 5991 13.2
S 0.1260 -0.2287 -0.0386 -0.0046 -0.0079 0.0146 2181 757 -2955 29.6
N -0.0086 -0.2059 0.0512 -0.0059 0.0094 0.0024 7214 -21904 -7626 133.4
C -0.0656 -0.1261 0.1021 -0.0021 -0.0248 0.0063 -11664 20762 9087 216.6
S -0.2191 -0.1097 0.1925 -0.0185 0.0022 0.0033 1918 -1266 -871 20.6
N -0.0140 0.0032 0.0666 -0.0089 -0.0107 0.0057 -651 -559 567 -7.5
C -0.0494 0.1313 0.1064 0.0049 -0.0099 0.0013 -4915 3688 1618 29.2
C 0.0232 0.2537 0.0490 -0.0084 0.0047 0.0038 6331 -6177 -2433 45.7
O 0.1319 0.2166 -0.0186 0.0062 -0.0135 0.0087 -4457 2613 1947 23.0
O -0.0013 0.3718 0.0924 0.0085 0.0011 0.0094 -1477 862 499 3.5
H 0.1284 -0.1974 -0.2837 -0.0073 0.0068 0.0037 5100 260 -3598 24.4
H 0.0018 -0.2824 -0.2394 0.0134 0.0066 -0.0039 -2310 -2214 -505 21.8
H 0.0106 -0.1053 -0.2150 0.0115 0.0057 0.0079 -798 439 -43 3.5
H -0.0470 -0.3109 0.0665 0.0023 -0.0103 -0.0087 477 3116 -11 15.5
H 0.0716 0.0133 0.0226 -0.0100 0.0007 0.0140 2122 -623 -1176 19.1
H -0.1623 0.1566 0.0952 -0.0044 0.0003 0.0205 1189 -743 -778 10.7
H -0.0619 0.1533 0.2129 -0.0093 0.0034 -0.0010 1034 -477 546 5.9
H 0.0414 0.4390 0.0396 -0.0080 0.0043 -0.0018 575 93 -256 1.9

Sum of the work: 609.9 kJ/mol. Energy above the relaxed shape: 561.8 kJ/mol

# CC[C@@H](C)OC(=O)COC

24
positions, displacements, forces, work
C 0.0064 0.2362 -0.1224 -0.0018 -0.0214 0.0028 623 7705 714 82.0
C 0.1418 0.2151 -0.0550 0.0050 0.0130 0.0110 -9376 -10593 -13815 168.3
C 0.1239 0.0553 -0.0438 -0.0099 0.0035 0.0040 2653 870 -2170 15.9
C 0.2557 0.0004 0.0083 -0.0080 0.0051 0.0031 934 -5332 -3716 23.1
O 0.0131 0.0195 0.0418 -0.0147 -0.0050 -0.0056 11483 26057 -162 149.1
C -0.0228 -0.0783 0.0415 0.0052 0.0189 0.0002 -12063 -32229 -1352 336.1
O -0.0139 -0.2047 -0.0430 -0.0154 -0.0220 -0.0052 1154 6875 2876 92.0
C -0.1322 -0.1013 0.1464 0.0012 0.0085 -0.0037 -145 -1546 583 7.7
O -0.1879 -0.2262 0.1282 0.0086 0.0076 -0.0244 -1601 -768 1941 33.5
C -0.2999 -0.2352 0.0363 -0.0117 0.0157 -0.0099 5475 -6893 1215 92.2
H 0.0116 0.3785 -0.1357 -0.0030 0.0131 0.0033 -419 -3529 -126 22.7
H -0.0089 0.2050 -0.2243 0.0034 -0.0075 -0.0019 111 -482 93 -1.9
H -0.0775 0.2411 -0.0559 -0.0010 0.0042 0.0040 -502 -824 60 1.4
H 0.1614 0.2420 0.0219 0.0040 -0.0064 -0.0089 3500 6463 15760 83.8
H 0.2078 0.2269 -0.1259 -0.0135 0.0014 0.0051 3770 699 -3126 32.9
H 0.0852 0.0092 -0.1399 -0.0216 0.0065 0.0015 1234 566 792 10.9
H 0.2856 0.0373 0.0963 -0.0027 -0.0037 -0.0047 676 1703 3275 11.8
H 0.2478 -0.1248 0.0290 -0.0083 -0.0123 0.0111 230 3305 -830 25.9
H 0.3542 0.0179 -0.0645 0.0097 0.0019 0.0003 -2909 -432 1407 14.3
H -0.0952 -0.0942 0.2580 -0.0116 0.0016 0.0121 -650 361 -2168 9.1
H -0.2135 -0.0390 0.1150 -0.0086 -0.0115 -0.0226 -122 1684 663 16.7
H -0.3405 -0.3396 0.0545 -0.0049 0.0078 -0.0065 196 1248 86 -4.1
H -0.2417 -0.2496 -0.0489 -0.0043 0.0003 0.0013 -61 414 -2359 1.3
H -0.3729 -0.1733 0.0353 -0.0084 -0.0008 -0.0131 -4191 4677 358 -13.4

Sum of the work: 1211.1 kJ/mol. Energy above the relaxed shape: 1130.6 kJ/mol

# C#C/C(=C/C(F)F)C1CC1

18
positions, displacements, forces, work
C 0.0688 -0.2849 -0.0362 -0.0048 -0.0008 -0.0139 -1969 20120 2813 22.9
C 0.0606 -0.1574 -0.0009 -0.0015 0.0088 -0.0018 4 -8085 -1613 34.1
C 0.0377 -0.0206 0.0380 -0.0071 0.0054 0.0123 -1456 -2050 -3352 21.0
C 0.1368 0.0327 0.1031 0.0043 -0.0029 -0.0037 1553 -608 1147 -2.1
C 0.1330 0.1706 0.1266 0.0033 -0.0091 -0.0158 -7543 4426 2396 51.5
F 0.2364 0.2341 0.1294 -0.0186 0.0025 -0.0010 7626 2663 -1065 67.1
F 0.0913 0.1987 0.2674 -0.0028 0.0035 -0.0058 -646 -1207 -636 -0.6
C -0.0751 0.0464 -0.0396 -0.0045 0.0073 0.0011 3705 -6068 5252 27.6
C -0.1092 -0.0055 -0.1581 0.0026 -0.0012 0.0212 2824 1040 -15650 162.8
C -0.1964 -0.0400 -0.0693 0.0016 -0.0011 -0.0070 -6498 -4123 7800 30.2
H 0.0791 -0.3720 -0.0385 -0.0064 0.0159 0.0028 1520 -12389 -623 104.2
H 0.2201 -0.0269 0.1453 0.0072 -0.0062 -0.0068 -612 544 -376 2.6
H 0.0552 0.2564 0.0743 -0.0077 0.0155 -0.0082 1217 -3301 576 32.6
H -0.0845 0.1380 -0.0218 -0.0005 -0.0058 -0.0033 -1068 6926 1348 22.0
H -0.1500 0.0800 -0.2374 -0.0050 0.0069 0.0094 1107 -2043 1730 1.7
H -0.0573 -0.0838 -0.2257 -0.0025 0.0003 -0.0014 -282 1363 1621 0.6
H -0.2180 -0.1473 -0.0230 -0.0196 -0.0056 0.0066 1367 2158 -1027 22.8
H -0.2863 0.0127 -0.0522 0.0044 -0.0020 -0.0034 -849 635 -337 1.9

Sum of the work: 603.0 kJ/mol. Energy above the relaxed shape: 585.1 kJ/mol

# O=C(O)c1ccc(OP(=O)(O)O)cc1

21
positions, displacements, forces, work
O -0.0818 -0.0311 0.4283 0.0041 0.0007 0.0012 -1401 -480 -1742 4.1
C -0.1345 -0.0632 0.3196 -0.0021 0.0000 -0.0009 4764 1646 2673 6.2
O -0.2484 -0.1151 0.3081 0.0076 0.0006 -0.0003 -4279 -1300 1041 16.8
C -0.0622 -0.0515 0.1947 0.0006 -0.0028 0.0042 -2066 -119 -3549 7.9
C 0.0578 0.0080 0.1903 -0.0081 0.0029 -0.0007 5984 1720 2330 22.6
C 0.1443 0.0262 0.0805 0.0095 0.0044 0.0085 -9460 -3624 -2744 64.6
C 0.0717 -0.0133 -0.0456 -0.0021 0.0028 0.0011 4144 816 975 2.7
O 0.1490 -0.0049 -0.1633 0.0006 -0.0038 -0.0004 -699 960 -66 2.0
P 0.0894 0.0723 -0.2939 -0.0001 0.0014 -0.0032 3173 2779 7221 9.8
O -0.0186 0.0120 -0.3505 0.0090 0.0003 0.0032 -6571 -3335 -3530 35.7
O 0.2129 0.0867 -0.3718 -0.0053 0.0089 0.0088 4240 -1124 -4661 36.7
O 0.0743 0.2221 -0.2445 0.0036 0.0038 -0.0062 719 -791 895 3.0
C -0.0498 -0.0721 -0.0533 0.0039 -0.0010 -0.0036 -693 992 3529 8.2
C -0.1222 -0.0813 0.0661 -0.0001 0.0055 -0.0042 2121 -51 1830 4.1
H -0.2894 -0.1127 0.3985 0.0021 0.0074 0.0004 404 -187 -988 0.5
H 0.1134 0.0357 0.2876 0.0034 0.0019 0.0022 -1464 -442 -1178 4.2
H 0.2328 0.0639 0.0712 -0.0014 0.0002 0.0018 4882 2145 57 3.2
H 0.2127 0.0242 -0.4493 0.0024 0.0047 0.0074 331 979 1125 -6.9
H -0.0024 0.2601 -0.2812 0.0021 -0.0009 -0.0012 -1384 818 -488 1.5
H -0.0968 -0.0909 -0.1411 0.0009 0.0089 0.0028 -938 -737 -2455 7.1
H -0.2152 -0.1259 0.0702 0.0062 0.0030 -0.0003 -1807 -665 -275 6.6

Sum of the work: 240.5 kJ/mol. Energy above the relaxed shape: 233.8 kJ/mol